**Reaction enthalpies from bond strengths, calculated (isolated molecules, 298.15 K, bond dissociation enthalpies in kJ/mol, from a machine-learned potential, ±3 kJ/mol)**

CC(=O)OC(N)C(=O)OCc1ccccc1 + O → Oc1ccccc1 + COC(=O)C(N)OC(C)=O; broken C-C in CC(=O)OC(N)C(=O)OCc1ccccc1 427.8, O-H in O 496.4; formed C-O in Oc1ccccc1 465.9, C-H in COC(=O)C(N)OC(C)=O 418.4; ΔH 924.2 - 884.3 = 39.9 kJ/mol

CC(=O)OCOC(=O)C(C)N + OO → CC(N)O + CC(=O)OCOC(=O)O; broken C-C in CC(=O)OCOC(=O)C(C)N 363.4, O-O in OO 209.5; formed C-O in CC(N)O 394.1, C-O in CC(=O)OCOC(=O)O 467.9; ΔH 572.9 - 862.0 = -289.1 kJ/mol